**Calculated proton affinities (isolated molecules, 298.15 K, machine-learned potential, ±1.9 kJ/mol)**

CCOC(=O)NC

{"ion_formed": "CCOC(=[OH+])NC", "atom": "O", "proton_affinity_kj_per_mol": 875}
{"ion_formed": "CC[OH+]C(=O)NC", "atom": "O", "proton_affinity_kj_per_mol": 767}

CCOC(=O)NCBr

{"ion_formed": "CCOC(=[OH+])NCBr", "atom": "O", "proton_affinity_kj_per_mol": 846}
{"ion_formed": "CC[OH+]C(=O)NCBr", "atom": "O", "proton_affinity_kj_per_mol": 735}

CCOC(=O)NCCN

{"ion_formed": "CCOC(=O)NCC[NH3+]", "atom": "N", "proton_affinity_kj_per_mol": 971}

CCOC(=O)NCCO

{"ion_formed": "CCOC(=[OH+])NCCO", "atom": "O", "proton_affinity_kj_per_mol": 917}
{"ion_formed": "CC[OH+]C(=O)NCCO", "atom": "O", "proton_affinity_kj_per_mol": 831}

CCOC(=O)NCCl

{"ion_formed": "CCOC(=[OH+])NCCl", "atom": "O", "proton_affinity_kj_per_mol": 846}
{"ion_formed": "CC[OH+]C(=O)NCCl", "atom": "O", "proton_affinity_kj_per_mol": 737}

CCOC(=O)NCF

{"ion_formed": "CCOC(=[OH+])NCF", "atom": "O", "proton_affinity_kj_per_mol": 838}
{"ion_formed": "CC[OH+]C(=O)NCF", "atom": "O", "proton_affinity_kj_per_mol": 749}

CNC(=O)OCBr

{"ion_formed": "CNC(=[OH+])OCBr", "atom": "O", "proton_affinity_kj_per_mol": 855}
{"ion_formed": "CNC(=O)[OH+]CBr", "atom": "O", "proton_affinity_kj_per_mol": 737}

CNC(=O)OCC1CC1

{"ion_formed": "CNC(=[OH+])OCC1CC1", "atom": "O", "proton_affinity_kj_per_mol": 888}
{"ion_formed": "CNC(=O)[OH+]CC1CC1", "atom": "O", "proton_affinity_kj_per_mol": 784}